## Computed enthalpies of isomers (gas phase, 298.15 K)

### C11H14N2O2 (±1 kJ/mol)

isomer	enthalpy above the lowest of these (kJ/mol)
CC(=O)N/C=C/OCc1ccc(N)cc1	17.2
CC(=O)N/C=C\OCc1ccc(N)cc1	0.0

### C4H8O2S (±0.7 kJ/mol)

isomer	enthalpy above the lowest of these (kJ/mol)
OCC[C@@H]1O[C@@H]1S	1.1
OCC[C@@H]1O[C@H]1S	0.0

### C7H13ClS (±1.7 kJ/mol)

isomer	enthalpy above the lowest of these (kJ/mol)
CS[C@@H](Cl)CC1CCC1	113.5
C=CC[C@@H](Cl)CCSC	91.4
CS[C@@H]1CCC[C@H](Cl)C1	4.3
S[C@H]1CC[C@H](CCl)CC1	0.0

### C15H24N2S (±3 kJ/mol)

isomer	enthalpy above the lowest of these (kJ/mol)
C#C[C@@H]1CSC[C@@H]2C[C@H](CNCN)CC[C@]21C=C	174.1
C1C[C@@H]2C[C@@H]2[C@H](/N=N/[C@@H]2CC[C@H]3CCS[C@H]3C2)C1	102.4
CC(C)(C)c1cc2c(nc1C(C)(C)C)SCNC2	0.0

### C2H8NO4P (±1.5 kJ/mol)

isomer	enthalpy above the lowest of these (kJ/mol)
CO[P@@](=O)(O)OCN	52.5
NCCOP(=O)(O)O	0.0

### C20H22ClNO2 (±1.4 kJ/mol)

isomer	enthalpy above the lowest of these (kJ/mol)
Clc1c(/C=C\[C@@]23CCCO[C@H]2CCC3)cccc1Cc1ncco1	25.7
Clc1c(/C=C\[C@@]23CCCO[C@@H]2CCC3)cccc1Cc1ncco1	22.5
Clc1c(/C=C/[C@@]23CCCO[C@H]2CCC3)cccc1Cc1ncco1	13.2
Clc1c(/C=C/[C@@]23CCCO[C@@H]2CCC3)cccc1Cc1ncco1	0.0

### C10H14FNOSi (±3 kJ/mol)

isomer	enthalpy above the lowest of these (kJ/mol)
C#C[C@@H](CN)[Si](C)(C)c1cc(F)co1	169.5
CO/C(Cc1ccc(F)cc1)=N/C[SiH3]	84.2
CN(Cc1ccc(F)cc1)C(=O)C[SiH3]	0.0

### C7H10F4 (±0.9 kJ/mol)

isomer	enthalpy above the lowest of these (kJ/mol)
F[C@@H]1CCC[C@@H](C(F)(F)F)C1	8.2
F[C@@H]1CCC[C@H](C(F)(F)F)C1	0.0